Reaction enthalpies from bond strengths (calculated, isolated molecules, 298.15 K, bond dissociation enthalpies in kcal/mol, from a machine-learned potential, ±0.5 kcal/mol)

CCOc1oncc1F + S (hydrogen sulfide) → Fc1cnoc1S + CCO (ethanol)
Broken: C-O in CCOc1oncc1F 109.1, S-H in S (hydrogen sulfide) 90.9
Formed: C-S in Fc1cnoc1S 94.6, O-H in CCO (ethanol) 104.8
ΔH = 200.0 - 199.4 = 0.6 kcal/mol